Computed tautomeric equilibria (isolated molecules, 298.15 K, from a machine-learned potential, ±1.7 kJ/mol)

tautomer A,tautomer B,ΔH (A to B) (kJ/mol),ΔG (A to B) (kJ/mol),B at equilibrium (%)
OC=CC#CC=C(O)O,O=CCC#CCC(=O)O,-72,-71,>99
O=CCC#CC=C(O)O,O=CCC#CCC(=O)O,-57,-59,>99
O=C(O)CC#CC=CO,O=CCC#CCC(=O)O,2,1,35
OC=CC#CCCl,O=CCC#CCCl,-4,-7,94
[O-][N+](O)=CC#CC1CCC1,O=[N+]([O-])CC#CC1CCC1,-28,-29,>99
[O-][N+](O)=CC#CCO,O=[N+]([O-])CC#CCO,-29,-29,>99